Deprotonation enthalpies, computed (gas phase, 298.15 K, from a machine-learned potential, ±2 kJ/mol):

CC(C)(CF)S(C)(=O)=O:

ion formed: atom; deprotonation enthalpy (kJ/mol)
[CH2-]S(=O)(=O)C(C)(C)CF: C; 1509

CC(C)(CN)C(=O)O:

CC(C)(CN)C(=O)[O-]: O; 1429